# Conformers, computed (isolated molecules, atoms numbered as in the SMILES, hydrogens last, machine-learned potential, ±0.1 kcal/mol)

## FC1CCC1

conformer  shape                    energy above the lowest (kcal/mol)
1          differs in other angles  0.00
2          differs in other angles  1.95

## F[C@@H]1CC[C@H]1C(F)(F)F

conformer  shape             energy above the lowest (kcal/mol)
1          C4-C5-C6-F7 -68°  0.00
2          C4-C5-C6-F7 -70°  2.12

## F[C@@H]1CC[C@@H]1[C@H]1CO1

conformer  shape              energy above the lowest (kcal/mol)
1          C4-C5-C6-C7 -14°   0.00
2          C4-C5-C6-C7 101°   0.51
3          C4-C5-C6-C7 97°    0.72
4          C4-C5-C6-C7 -134°  0.80
5          C4-C5-C6-C7 -25°   1.51

## F[C@@H]1CC[C@H]1[C@@H]1CO1

conformer  shape              energy above the lowest (kcal/mol)
1          C4-C5-C6-C7 133°   0.00
2          C4-C5-C6-C7 -98°   2.07
3          C4-C5-C6-C7 26°    2.08
4          C4-C5-C6-C7 140°   3.27
5          C4-C5-C6-C7 -110°  4.09

## F[C@@H]1CC[C@H]1CCl

conformer  shape              energy above the lowest (kcal/mol)
1          C4-C5-C6-Cl7 53°   0.00
2          C4-C5-C6-Cl7 -68°  0.30
3          C4-C5-C6-Cl7 173°  1.00
4          C4-C5-C6-Cl7 -71°  3.06

## FC[C@@H]1CC[C@@H]1C1CCC1

conformer  shape                                energy above the lowest (kcal/mol)
1          F1-C2-C3-C4 171°; C5-C6-C7-C8 71°    0.00
2          F1-C2-C3-C4 46°; C5-C6-C7-C8 -179°   0.29
3          F1-C2-C3-C4 173°; C5-C6-C7-C8 -42°   0.47
4          F1-C2-C3-C4 -176°; C5-C6-C7-C8 177°  0.48
5          F1-C2-C3-C4 42°; C5-C6-C7-C8 -39°    1.35